Calculated conformers of CS(=O)(=O)CNC(=O)NCc1ccccc1 (isolated molecules, atoms numbered as in the SMILES, hydrogens last, ±0.1 kcal/mol)

conformer: shape | ΔE (kcal/mol)
- 1: C1-S2-C5-N6 70°; S2-C5-N6-C7 -93°; C5-N6-C7-O8 -12°; N6-C7-N9-C10 169°; C7-N9-C10-C11 -90° | 0.00
- 2: C1-S2-C5-N6 63°; S2-C5-N6-C7 -106°; C5-N6-C7-O8 -11°; N6-C7-N9-C10 -29°; C7-N9-C10-C11 -59° | 0.44
- 3: C1-S2-C5-N6 75°; S2-C5-N6-C7 -90°; C5-N6-C7-O8 -10°; N6-C7-N9-C10 171°; C7-N9-C10-C11 170° | 0.78
- 4: C1-S2-C5-N6 74°; S2-C5-N6-C7 -91°; C5-N6-C7-O8 -9°; N6-C7-N9-C10 171°; C7-N9-C10-C11 -178° | 0.90